# Computed reaction thermochemistry (gas phase, 298.15 K, machine-learned potential, ±3 kJ/mol)

reaction	heat of reaction (kJ/mol)
CN(C)CC(=S)OCCl + hydrogen chloride, Cl -> COC(=S)CN(C)C + chlorine, ClCl	116
COC(=S)CNC(=O)CCl + hydrogen chloride, Cl -> COC(=S)CNC(C)=O + chlorine, ClCl	111
OCC(=S)OCCl + hydrogen chloride, Cl -> COC(=S)CO + chlorine, ClCl	112
COC(=S)C(Cl)Oc1ccccc1 + hydrogen chloride, Cl -> COC(=S)COc1ccccc1 + chlorine, ClCl	118